Bonds broken and formed, calculated (gas phase, 298.15 K, bond dissociation enthalpies in kcal/mol, ±0.5 kcal/mol):

CC(=O)CC(C)OC(C)=O + [H][H] (hydrogen) → CC(=O)CCOC(C)=O + C (methane): ΔH -8.8 kcal/mol
  broken: C-C in CC(=O)CC(C)OC(C)=O 90.5, H-H in [H][H] (hydrogen) 104.1
  formed: C-H in CC(=O)CCOC(C)=O 98.7, C-H in C (methane) 104.7